Computed electron affinities of radicals (isolated molecules, 298.15 K, from a machine-learned potential, ±2 kJ/mol)

radical           anion              electron affinity (kJ/mol)
Cc1cscc1C[O]      Cc1cscc1C[O-]      209.0
Cc1cscc1C([O])=O  Cc1cscc1C(=O)[O-]  349.4